Isomers, computed (isolated molecules, 298.15 K)

C16H19N (±0.3 kcal/mol)

isomer	enthalpy above the lowest of these (kcal/mol)
C=C[C@H](CC)C[C@H](C=C)c1ccc(C#N)cc1	0.6
C=C[C@H](CC)C[C@@H](C=C)c1ccc(C#N)cc1	0.0

C9H12O2 (±0.5 kcal/mol)

isomer	enthalpy above the lowest of these (kcal/mol)
COC[C@H]1C[C@@H]1c1ccco1	11.7
C#C[C@H](CC1CCC1)C(=O)O	10.0
CC(=O)C/C(=C\C=O)C1CC1	0.0

C7H15NO3S (±0.2 kcal/mol)

isomer	enthalpy above the lowest of these (kcal/mol)
CS(=O)(=O)[C@H]1CCN[C@H]1CCO	1.7
CS(=O)(=O)[C@H]1CCN[C@@H]1CCO	0.0

C9H18N2O (±0.2 kcal/mol)

isomer	enthalpy above the lowest of these (kcal/mol)
OCC[C@H]1CN[C@@H]2NCCC[C@@H]12	2.1
OCC[C@H]1CN[C@H]2NCCC[C@@H]12	1.8
OCC[C@H]1CN[C@H]2NCCC[C@H]12	1.2
OCC[C@H]1CN[C@@H]2NCCC[C@H]12	0.0

C5H10FN (±0.17 kcal/mol)

isomer	enthalpy above the lowest of these (kcal/mol)
CCC/C=N\CF	4.9
CCC/C=N/CF	0.0

C14H25NO2S (±0.3 kcal/mol)

isomer	enthalpy above the lowest of these (kcal/mol)
C[C@H]1CC[C@H]2CS[C@@]3(CO)CC[C@@H]3[C@@H]2N[C@H]1CO	9.8
C[C@H]1CC[C@@H]2CS[C@]3(CO)CC[C@H]3[C@H]2N[C@H]1CO	8.3
C[C@H]1CC[C@H]2CS[C@@]3(CO)CC[C@H]3[C@@H]2N[C@@H]1CO	0.3
C[C@H]1CC[C@H]2CS[C@@]3(CO)CC[C@H]3[C@@H]2N[C@H]1CO	0.0